Geometry, computed (gas phase, Å, at the energy minimum)

32
C16H15N
H 1.984 1.846 -0.570
H 0.937 1.073 3.165
C 1.648 -1.055 0.603
H 0.812 -1.406 -1.893
H 1.406 -1.608 2.734
C 2.001 0.126 1.501
H -1.465 -1.844 -2.713
C -2.344 -1.856 -0.752
C -1.387 1.804 -0.609
C 0.053 1.734 1.408
H 2.378 -1.243 -0.172
H -3.347 -2.045 -1.108
C -0.109 1.788 -0.050
C 0.966 1.020 2.081
N -0.500 1.820 -2.843
C 0.968 1.822 -0.936
C -2.096 -1.726 0.610
H 3.126 -1.689 2.143
C 0.259 -1.357 0.178
H -0.677 2.292 1.983
H 1.549 1.867 -3.001
H -2.263 1.784 0.026
C -0.003 -1.502 -1.187
C -0.807 -1.481 1.071
C -1.289 -1.747 -1.651
C -1.527 1.807 -1.989
H 2.934 0.613 1.243
H -0.641 -1.378 2.134
C 2.137 -1.277 2.010
H -2.908 -1.816 1.319
C 0.722 1.839 -2.302
H -2.514 1.796 -2.434
SMILES: C(=C/[C@H]1C[C@H]1c1ccccc1)/c1ccncc1

32
C16H15N
H 3.352 -1.951 2.824
H -4.843 0.383 -1.475
C 1.856 -1.374 1.383
C 0.503 -1.529 1.071
H 0.600 1.062 0.690
H -1.358 -2.398 1.686
N 0.121 -2.872 3.034
C 2.795 -0.615 0.547
H 1.762 -3.232 4.217
C 0.448 1.285 -1.491
C -1.018 1.070 -1.478
C 1.086 2.508 -0.896
C -0.308 -2.273 1.919
H 0.954 0.862 -2.349
H -0.989 -0.091 -3.280
H -3.415 -0.525 -3.284
C -2.978 0.065 -2.492
H 1.961 2.901 -1.395
H 3.316 0.929 -0.750
H -3.817 1.732 0.330
C 1.226 1.198 -0.182
C -3.202 1.333 -0.464
H -1.405 2.169 0.335
C 2.312 -2.018 2.536
C 2.518 0.493 -0.158
C -1.834 1.578 -0.464
C 1.420 -2.737 3.318
C -3.780 0.575 -1.478
C -1.609 0.311 -2.489
H 0.430 3.250 -0.466
H 0.083 -1.102 0.172
H 3.812 -0.988 0.529
SMILES: C(=C/[C@H]1C[C@@H]1c1ccccc1)/c1ccncc1

32
C16H15N
H 0.308 -0.745 0.004
C 0.872 2.164 -1.031
H -4.643 -2.224 3.199
C -3.642 -1.730 0.159
N -4.459 -2.086 1.157
C -2.360 -1.234 0.339
H -2.385 -1.359 3.706
H -1.775 -0.948 -0.524
H 1.946 0.398 -4.286
H 0.137 2.085 -4.338
C 1.892 1.210 -0.989
C 2.269 0.581 -2.173
C -3.978 -1.939 2.393
H -4.042 -1.842 -0.841
C 0.627 1.843 -3.406
H 3.061 -0.156 -2.155
C -1.856 -1.092 1.635
C 1.641 0.895 -3.375
H 1.955 0.365 2.384
H 3.925 -0.614 1.192
C 0.475 -0.457 1.036
C -2.709 -1.452 2.678
C 2.548 0.892 0.311
C 1.807 0.067 1.356
C 3.012 -0.492 0.631
H 2.814 -1.266 -0.097
H 0.564 2.648 -0.113
C 0.244 2.479 -2.228
H -0.326 -0.317 2.964
C -0.514 -0.585 1.930
H -0.548 3.215 -2.243
H 3.140 1.696 0.726
SMILES: C(=C\[C@H]1C[C@H]1c1ccccc1)/c1ccncc1

38
C12H17N7O2
C -1.125 1.636 2.678
C -3.263 -0.710 0.578
C -2.862 0.433 1.258
N -1.330 2.285 -1.132
C -0.269 0.451 -1.289
H 1.689 -3.432 -0.798
H 0.806 3.081 1.179
C 1.155 -1.506 -1.146
H -2.226 3.129 1.553
N -0.368 2.217 -0.246
N 0.347 1.090 -0.298
H 0.083 -0.769 2.348
N 0.011 -0.826 -1.674
H -1.689 1.721 3.610
C -1.221 2.980 1.950
H 5.376 -2.466 -1.777
C 4.637 -1.868 -2.298
H -0.341 4.171 0.380
N -1.248 -1.842 1.210
C -0.216 3.185 0.822
H 0.174 -3.044 -0.311
H 1.382 -1.041 -0.182
H 4.475 -2.244 -3.304
N -1.285 1.169 -1.825
H 4.947 -0.828 -2.349
C -0.883 -0.735 1.857
O 2.423 -0.660 -3.035
H -0.251 -1.059 -2.618
N 0.852 -2.925 -1.057
H -1.050 3.780 2.673
C 2.385 -1.318 -2.031
H -0.086 1.452 2.962
C -2.427 -1.816 0.579
C -1.638 0.438 1.917
H -4.200 -0.739 0.043
H -2.703 -2.715 0.044
H -3.493 1.312 1.256
O 3.433 -1.986 -1.527
SMILES: COC(=O)[C@H](N)Nc1nnn(CCCc2cccnc2)n1

20
C9H10O
H -0.586 -1.375 -1.613
H -1.652 -1.071 0.653
C 1.116 -1.852 0.533
H -3.078 2.903 0.847
C -1.976 -0.495 -0.215
H -2.809 -1.034 -0.670
C -0.823 -0.384 -1.224
C -2.432 0.821 0.222
C -2.772 1.931 0.549
C 2.467 0.199 0.873
H 0.293 -2.411 0.112
C 1.315 -0.552 0.269
H 3.105 0.625 0.098
O 0.903 2.601 -1.071
H 2.108 1.025 1.491
H 3.072 -0.457 1.493
C 0.681 1.483 -0.846
H -1.152 0.221 -2.068
C 0.426 0.205 -0.615
H 1.795 -2.383 1.184
SMILES: C#CCCC(=C=O)C(=C)C

26
C8H16OS
H 1.489 -0.239 2.176
C -2.137 0.852 -0.087
H -2.532 -1.260 -0.060
C 2.637 -1.063 0.545
C 0.125 -0.774 0.638
H -1.232 -1.786 1.958
O 0.259 0.505 0.018
C -0.824 0.790 -0.848
H 1.280 -1.970 1.956
H -3.244 -0.394 1.290
C -1.127 -0.802 1.499
H 2.768 -0.117 0.023
H -0.875 0.004 -1.616
S -0.514 2.355 -1.670
H -1.003 -0.070 2.302
H -2.086 1.686 0.617
H 3.530 -1.252 1.139
H 1.777 1.656 -1.868
H -2.953 1.046 -0.783
H 1.268 2.755 -3.167
H 0.031 -1.532 -0.156
C 1.395 -1.024 1.422
C -2.355 -0.459 0.663
C 0.980 1.897 -2.565
H 0.787 1.051 -3.221
H 2.559 -1.853 -0.203
SMILES: CC[C@H]1CCC[C@@H](SC)O1